**Computed conformers (isolated molecules, atoms numbered as in the SMILES, hydrogens last, from a machine-learned potential, ±0.4 kJ/mol)**

**COC[C@@H]1O[C@@H]1Oc1ccccc1**

conformer,shape,ΔE (kJ/mol)
1,C1-O2-C3-C4 71°; O2-C3-C4-O5 -91°; O5-C6-O7-C8 86°; C6-O7-C8-C9 -19°,0.00
2,C1-O2-C3-C4 -77°; O2-C3-C4-O5 172°; O5-C6-O7-C8 84°; C6-O7-C8-C9 161°,0.92
3,C1-O2-C3-C4 180°; O2-C3-C4-O5 173°; O5-C6-O7-C8 84°; C6-O7-C8-C9 162°,1.38
4,C1-O2-C3-C4 178°; O2-C3-C4-O5 -92°; O5-C6-O7-C8 84°; C6-O7-C8-C9 -19°,1.46

**COC[C@@H]1O[C@H]1Oc1ccccc1**

conformer,shape,ΔE (kJ/mol)
1,C1-O2-C3-C4 69°; O2-C3-C4-O5 -88°; O5-C6-O7-C8 -86°; C6-O7-C8-C9 -161°,0.00
2,C1-O2-C3-C4 176°; O2-C3-C4-O5 168°; O5-C6-O7-C8 -85°; C6-O7-C8-C9 -161°,1.57
3,C1-O2-C3-C4 179°; O2-C3-C4-O5 -86°; O5-C6-O7-C8 -86°; C6-O7-C8-C9 20°,1.93
4,C1-O2-C3-C4 -69°; O2-C3-C4-O5 172°; O5-C6-O7-C8 -86°; C6-O7-C8-C9 -160°,2.25